**Calculated conformers of CC[C@H](NSC)C(=O)O (gas phase, atoms numbered as in the SMILES, hydrogens last, ±0.4 kJ/mol)**

| conformer | shape | relative energy (kJ/mol) |
| --- | --- | --- |
| 1 | C1-C2-C3-N4 -65°; C2-C3-N4-S5 175°; C3-N4-S5-C6 -111°; C2-C3-C7-O8 -82°; C3-C7-O9-H20 -178° | 0.00 |
| 2 | C1-C2-C3-N4 -59°; C2-C3-N4-S5 -42°; C3-N4-S5-C6 -63°; C2-C3-C7-O8 141°; C3-C7-O9-H20 -176° | 1.52 |
| 3 | C1-C2-C3-N4 60°; C2-C3-N4-S5 78°; C3-N4-S5-C6 113°; C2-C3-C7-O8 -35°; C3-C7-O9-H20 -3° | 2.12 |
| 4 | C1-C2-C3-N4 63°; C2-C3-N4-S5 168°; C3-N4-S5-C6 118°; C2-C3-C7-O8 105°; C3-C7-O9-H20 178° | 2.16 |
| 5 | C1-C2-C3-N4 -178°; C2-C3-N4-S5 177°; C3-N4-S5-C6 117°; C2-C3-C7-O8 79°; C3-C7-O9-H20 177° | 3.28 |